Bonds broken and formed (calculated, gas phase, 298.15 K, bond dissociation enthalpies in kJ/mol, ±2 kJ/mol):

CCC(C)=NO + hydrogen fluoride (F) -> fluoromethane (CF) + CCC=NO: ΔH 79.4 kJ/mol
  broken: C-C in CCC(C)=NO 405.1, F-H in hydrogen fluoride (F) 570.3
  formed: C-F in fluoromethane (CF) 461.5, C-H in CCC=NO 434.5

CCC(COC(F)(F)F)=NO + hydrogen chloride (Cl) -> ON=C(CCCl)COC(F)(F)F + hydrogen ([H][H]): ΔH 65.4 kJ/mol
  broken: C-H in CCC(COC(F)(F)F)=NO 426.2, Cl-H in hydrogen chloride (Cl) 431.1
  formed: C-Cl in ON=C(CCCl)COC(F)(F)F 356.5, H-H in hydrogen ([H][H]) 435.4